Reaction energies (computed, gas phase, 298.15 K, ±0.4 to 0.9 kcal/mol):

{"reaction": "CS(=O)(=O)CC(O)C[SiH3] → CS(=O)(=O)CC(O)=C[SiH3] + [H][H] (hydrogen)", "delta_h_kcal_per_mol": 22.3}
{"reaction": "CS(=O)(=O)C(Cl)C(O)=C[SiH3] + Cl (hydrogen chloride) → CS(=O)(=O)CC(O)=C[SiH3] + ClCl (chlorine)", "delta_h_kcal_per_mol": 22.0}
{"reaction": "CS(=O)(=O)CC1(O)CC=CCC1[SiH3] → CS(=O)(=O)CC(O)=C[SiH3] + C=CC=C (1,3-butadiene)", "delta_h_kcal_per_mol": 33.2}
{"reaction": "CS(=O)(=O)CC(O)(Br)C[SiH3] → CS(=O)(=O)CC(O)=C[SiH3] + Br (hydrogen bromide)", "delta_h_kcal_per_mol": 12.8}
{"reaction": "CS(=O)(=O)CC(O)=Cc1ccc(Cl)c(Cl)c1 + Cl (hydrogen chloride) → CS(=O)(=O)CC(O)=Cc1ccc(Cl)cc1 + ClCl (chlorine)", "delta_h_kcal_per_mol": 27.3}
{"reaction": "CS(=O)(=O)CC(O)C(Cl)c1ccc(Cl)cc1 → CS(=O)(=O)CC(O)=Cc1ccc(Cl)cc1 + Cl (hydrogen chloride)", "delta_h_kcal_per_mol": 6.1}
{"reaction": "CC(O)=Cc1ccc(Cl)cc1 + CS(C)(=O)=O (dimethyl sulfone) → CS(=O)(=O)CC(O)=Cc1ccc(Cl)cc1 + C (methane)", "delta_h_kcal_per_mol": -4.7}
{"reaction": "CS(=O)(=O)CC(O)(Br)C(Br)c1ccc(Cl)cc1 → CS(=O)(=O)CC(O)=Cc1ccc(Cl)cc1 + BrBr (bromine)", "delta_h_kcal_per_mol": 20.5}
{"reaction": "CSCC(C)O → CSC=C(C)O + [H][H] (hydrogen)", "delta_h_kcal_per_mol": 21.3}
{"reaction": "CSCC(C)(O)O → CSC=C(C)O + O (water)", "delta_h_kcal_per_mol": 13.1}
{"reaction": "CSC(Br)C(C)(O)Br → CSC=C(C)O + BrBr (bromine)", "delta_h_kcal_per_mol": 21.4}
{"reaction": "CSCC(C)(O)Cl → CSC=C(C)O + Cl (hydrogen chloride)", "delta_h_kcal_per_mol": 12.2}